## Calculated geometry (isolated molecules, Å, at the energy minimum)

53
C20H29NOS2
H 0.59 -2.33 4.31
H 1.10 2.13 1.08
H 3.63 -2.20 4.21
H -0.43 -0.99 -0.20
H 0.19 2.16 2.58
H -1.72 -0.57 0.91
H -1.92 2.11 1.38
C -2.28 1.98 -3.78
C -3.45 2.72 -4.45
C 0.21 0.21 1.55
C 1.63 -0.34 1.31
C -0.33 2.88 -2.35
H 1.93 -1.89 -0.85
H 2.64 -2.10 5.67
C 1.85 -2.49 0.04
S 0.09 1.26 -1.65
H -4.41 2.40 -4.05
H 0.34 2.98 -3.21
C 1.89 -3.87 -0.04
H 0.50 -4.67 4.05
H -0.06 3.67 -1.64
C 0.20 1.75 1.57
C 2.70 -2.52 4.67
H 1.99 0.06 0.36
H -2.12 1.04 -0.77
S 2.75 -4.33 4.85
H 2.29 0.06 2.08
H -1.26 4.45 -4.33
C 1.70 -1.84 1.27
H 1.81 -5.72 1.05
H -2.64 1.08 -3.26
C -1.03 2.17 0.76
N -1.25 1.68 -4.77
C 1.52 -2.04 3.82
H -1.66 1.19 -5.56
H -0.14 -0.17 2.50
H -0.96 3.18 0.36
C 1.63 -4.02 2.34
H 1.54 -0.95 3.80
C -1.13 1.09 -0.32
H -2.43 3.02 -1.92
C 1.78 -4.64 1.11
C -0.80 -0.20 0.45
H 2.01 -4.35 -1.01
H 1.64 -5.86 3.43
C 1.49 -4.80 3.61
H -2.10 5.20 -2.95
O -3.30 4.11 -4.17
H -0.57 1.04 -4.37
C 1.60 -2.62 2.43
C -1.77 3.03 -2.79
H -3.44 2.55 -5.53
C -2.03 4.31 -3.57

Structure: N[C@@H]1COC[C@@H]1CS[C@@H]1CC[C@H](Cc2cccc3c2CCSC3)C1

23
C7H13NOS
C -1.67 -0.46 1.32
H 1.11 2.08 -1.12
O -0.55 1.15 -1.94
C 1.35 -0.05 -0.92
H -1.55 0.39 1.99
H -2.36 1.08 -1.07
C -0.96 -1.69 1.90
H 1.17 -0.94 -1.52
S 0.81 -1.57 1.42
H 0.71 0.78 0.94
C 0.85 1.18 -1.69
C 0.51 -0.13 0.35
H 2.98 0.83 -0.07
C -0.96 -0.18 0.01
H -1.37 -2.61 1.49
H -1.03 -1.74 2.99
H -1.12 -1.03 -0.67
C -1.32 1.08 -0.75
H -1.14 1.96 -0.13
N 2.78 0.09 -0.73
H -2.73 -0.66 1.20
H 3.16 -0.76 -0.34
H 1.34 1.22 -2.66

Structure: N[C@@H]1COC[C@@H]2CCS[C@H]21

23
C7H13NOS
H -0.38 1.93 -2.61
H 2.13 0.04 -0.89
H 1.52 -1.47 -1.60
H 0.80 1.25 0.78
C 0.12 1.47 -1.75
C 0.34 -0.70 0.05
H 0.21 -1.30 3.36
H -0.94 -2.05 2.24
H -0.55 -1.25 -0.27
C 0.90 -1.40 1.28
O 0.51 0.18 -2.17
H 1.14 -2.45 1.10
H -1.02 2.45 -0.23
C 1.23 -0.52 -1.16
H -2.66 0.59 -0.18
H -1.94 0.02 -1.53
H 1.81 -0.89 1.61
C -0.09 0.67 0.54
C -0.19 -1.26 2.35
C -0.84 1.43 -0.56
H 1.00 2.06 -1.49
S -1.00 0.36 2.09
N -2.11 0.85 -0.99

Structure: N[C@@H]1COC[C@H]2CCS[C@@H]21

23
C7H13NOS
H -2.56 -2.21 0.06
H -0.22 1.22 -1.11
H 0.01 0.37 2.79
H 1.29 -1.34 -0.51
H -3.08 -0.80 -0.88
C 0.55 0.21 1.86
H 1.52 -0.25 2.10
N 1.51 0.57 -2.19
S -0.87 -1.55 -1.52
C 0.37 -0.74 -0.47
H 0.98 0.05 -2.88
H -1.78 0.71 0.46
H -2.26 -0.47 1.68
C -0.23 -0.71 0.93
H 1.66 1.49 -2.58
H 2.46 0.84 0.28
C -1.70 -0.34 0.75
C 0.72 0.67 -0.97
O 0.77 1.49 1.30
H 1.76 2.40 -0.21
C -2.25 -1.25 -0.35
C 1.52 1.38 0.10
H -0.18 -1.73 1.34

Structure: N[C@@H]1COC[C@H]2CCS[C@H]21

18
C5H10BrNO
H -1.26 -1.24 -0.66
C -0.52 0.77 -0.72
C 0.97 0.46 -0.53
C -0.99 -0.50 1.34
H -1.53 -1.33 1.79
H -1.21 0.41 1.92
H 1.20 -0.70 -2.19
H 1.55 1.33 -0.85
C -1.39 -0.30 -0.11
C 1.19 0.26 0.97
H 2.22 -0.01 1.16
H 1.09 -1.55 -0.80
H -2.45 -0.02 -0.18
Br -0.94 1.01 -2.61
N 1.47 -0.71 -1.22
O 0.39 -0.80 1.46
H -0.74 1.74 -0.28
H 0.95 1.19 1.51

Structure: N[C@@H]1COCC[C@@H]1Br